## Conformers (calculated, isolated molecules, atoms numbered as in the SMILES, hydrogens last, ±0.004 eV)

### CSc1ccc2cc(C3CC3)oc2c1

conformer: shape | ΔE (eV)
1: C1-S2-C3-C4 -76°; C7-C8-C9-C10 145° | 0.000
2: C1-S2-C3-C4 178°; C7-C8-C9-C10 17° | 0.006
3: C1-S2-C3-C4 83°; C7-C8-C9-C10 18° | 0.039
4: C1-S2-C3-C4 65°; C7-C8-C9-C10 35° | 0.068

### CC(=O)CNC(=O)[C@@H](N)C#N

1: C1-C2-C4-N5 -175°; C2-C4-N5-C6 178°; C4-N5-C6-O7 -1°; N5-C6-C8-N9 17°; C6-C8-N9-H19 79° | 0.000
2: C1-C2-C4-N5 -177°; C2-C4-N5-C6 170°; C4-N5-C6-O7 1°; N5-C6-C8-N9 16°; C6-C8-N9-H19 -161° | 0.000
3: C1-C2-C4-N5 -173°; C2-C4-N5-C6 98°; C4-N5-C6-O7 15°; N5-C6-C8-N9 26°; C6-C8-N9-H19 -166°; hydrogen bond N5-H···N9 2.15 Å | 0.031
4: C1-C2-C4-N5 169°; C2-C4-N5-C6 -75°; C4-N5-C6-O7 -14°; N5-C6-C8-N9 13°; C6-C8-N9-H19 82° | 0.035
5: C1-C2-C4-N5 180°; C2-C4-N5-C6 -168°; C4-N5-C6-O7 0°; N5-C6-C8-N9 -20°; C6-C8-N9-H19 161° | 0.042

### CN(C)C/C(O)=C/c1cccs1

1: C1-N2-C4-C5 -164°; N2-C4-C5-O6 40°; C4-C5-O6-H21 -16°; C5-C7-C8-C9 -180°; hydrogen bond O6-H···N2 2.07 Å | 0.000
2: C1-N2-C4-C5 -164°; N2-C4-C5-O6 40°; C4-C5-O6-H21 -15°; C5-C7-C8-C9 1°; hydrogen bond O6-H···N2 2.05 Å | 0.016
3: C1-N2-C4-C5 161°; N2-C4-C5-O6 164°; C4-C5-O6-H21 167°; C5-C7-C8-C9 158° | 0.194
4: C1-N2-C4-C5 65°; N2-C4-C5-O6 63°; C4-C5-O6-H21 174°; C5-C7-C8-C9 -41° | 0.219
5: C1-N2-C4-C5 60°; N2-C4-C5-O6 74°; C4-C5-O6-H21 -173°; C5-C7-C8-C9 42° | 0.229

### CN(C)C/C(O)=C\c1cccs1

1: C1-N2-C4-C5 -163°; N2-C4-C5-O6 35°; C4-C5-O6-H21 -12°; C5-C7-C8-C9 -39°; hydrogen bond O6-H···N2 2.00 Å | 0.000
2: C1-N2-C4-C5 -163°; N2-C4-C5-O6 41°; C4-C5-O6-H21 -16°; C5-C7-C8-C9 59°; hydrogen bond O6-H···N2 2.05 Å | 0.052
3: C1-N2-C4-C5 -63°; N2-C4-C5-O6 96°; C4-C5-O6-H21 179°; C5-C7-C8-C9 31° | 0.164
4: C1-N2-C4-C5 -65°; N2-C4-C5-O6 78°; C4-C5-O6-H21 -177°; C5-C7-C8-C9 -52° | 0.244

### O=CCC(=O)c1cccs1

1: O1-C2-C3-C4 115°; C2-C3-C4-O5 99°; C3-C4-C6-C7 3° | 0.000
2: O1-C2-C3-C4 133°; C2-C3-C4-O5 5°; C3-C4-C6-C7 2° | 0.033
3: O1-C2-C3-C4 121°; C2-C3-C4-O5 84°; C3-C4-C6-C7 176° | 0.058
4: O1-C2-C3-C4 132°; C2-C3-C4-O5 1°; C3-C4-C6-C7 -179° | 0.065
5: O1-C2-C3-C4 4°; C2-C3-C4-O5 102°; C3-C4-C6-C7 1° | 0.066

### O=CCOc1ccccc1

1: O1-C2-C3-O4 165°; C2-C3-O4-C5 -71°; C3-O4-C5-C6 180° | 0.000
2: O1-C2-C3-O4 179°; C2-C3-O4-C5 -178°; C3-O4-C5-C6 179° | 0.000
3: O1-C2-C3-O4 0°; C2-C3-O4-C5 -180°; C3-O4-C5-C6 180° | 0.077
4: O1-C2-C3-O4 -2°; C2-C3-O4-C5 79°; C3-O4-C5-C6 67° | 0.126